**Enthalpies of isomers, computed (gas phase, 298.15 K)**

**C9H13N5O2S (±3 kJ/mol)**

isomer: ΔH relative to the lowest isomer listed (kJ/mol)
- NN[C@H]1CCO[C@@H](NC(=O)c2cnccn2)S1: 0
- CS(=O)(=O)[C@H]1C[C@H](/N=C/c2ncccn2)NN1: 69
- CS(=O)(=O)[C@H]1CCN[C@@H]1/N=C/c1nccnn1: 100
- CN(C)[C@H](Sc1ncco1)c1n[nH]cc1NO: 200
- O=C(CO/N=C\c1nnns1)[C@H]1CCCCN1: 223

**C12H18Cl2N3O2PS3 (±1.4 kJ/mol)**

- CN(C)[C@](S[C@@]1(S(C)(=O)=O)CS1)(c1cc(Cl)c(Cl)nn1)P(C)C: 0
- CN(C)[C@](S[C@]1(S(C)(=O)=O)CS1)(c1cc(Cl)c(Cl)nn1)P(C)C: 10

**C14H16N4O3S (±1.3 kJ/mol)**

- O=S(=O)(Nc1ccccc1)[C@H]1CCN[C@@H]1Oc1cccnn1: 0
- O=S(=O)(Nc1ccccc1)[C@H]1CCN[C@H]1Oc1cccnn1: 6